# Vibrations, calculated (gas phase, harmonic)

## CCOC(=S)CCC(=O)O, C6H10O3S

Vibrational wavenumbers, cm⁻¹: 15, 48, 74, 89, 148, 164, 241, 261, 276, 323, 385, 498, 508, 529, 592, 629, 662, 728, 818, 819, 908, 940, 976, 1051, 1094, 1134, 1164, 1185, 1210, 1240, 1264, 1300, 1316, 1333, 1385, 1407, 1432, 1440, 1458, 1460, 1496, 1505, 1522, 1817, 3052, 3054, 3063, 3066, 3109, 3109, 3128, 3135, 3143, 3773
Zero-point energy: 422 kJ/mol
Entropy at 298.15 K (vibrations below 60 cm^-1 counted as 60): 441.9 J/(mol K)
Rotational constants (GHz): 2.252, 0.573, 0.537

## N[C@@H](C(=O)NCc1ccccc1)C1CCC1, C13H18N2O

Vibrational wavenumbers, cm⁻¹: 17, 26, 33, 57, 77, 123, 143, 171, 199, 232, 262, 296, 324, 353, 391, 407, 410, 494, 530, 607, 615, 628, 646, 675, 713, 743, 769, 786, 813, 830, 854, 866, 908, 915, 936, 939, 966, 980, 993, 1010, 1017, 1026, 1050, 1056, 1082, 1087, 1106, 1128, 1142, 1173, 1200, 1205, 1216, 1237, 1251, 1258, 1264, 1272, 1278, 1292, 1298, 1329, 1339, 1355, 1367, 1391, 1404, 1481, 1482, 1490, 1491, 1517, 1532, 1561, 1634, 1655, 1660, 1733, 3016, 3045, 3052, 3064, 3069, 3076, 3109, 3121, 3126, 3141, 3168, 3178, 3187, 3195, 3206, 3504, 3587, 3593
Zero-point energy: 773 kJ/mol
Entropy at 298.15 K (vibrations below 60 cm^-1 counted as 60): 520.5 J/(mol K)
Rotational constants (GHz): 1.583, 0.214, 0.210

## CCc1cocc1Cl, C6H7ClO

Vibrational wavenumbers, cm⁻¹: 77, 143, 175, 238, 249, 383, 398, 501, 607, 638, 681, 761, 789, 804, 886, 974, 1072, 1075, 1096, 1112, 1196, 1245, 1288, 1296, 1368, 1410, 1417, 1491, 1506, 1514, 1566, 1642, 3043, 3047, 3089, 3122, 3127, 3281, 3297
Zero-point energy: 309 kJ/mol
Entropy at 298.15 K (vibrations below 60 cm^-1 counted as 60): 365.4 J/(mol K)
Rotational constants (GHz): 1.960, 1.793, 1.003

## C=C[C@@H](CC(C)=O)C[C@@H](C=C)S(C)(=O)=O, C11H18O3S

Vibrational wavenumbers, cm⁻¹: 23, 40, 45, 55, 62, 71, 85, 105, 129, 160, 196, 199, 232, 260, 273, 292, 312, 342, 352, 390, 401, 467, 471, 484, 516, 556, 609, 615, 692, 729, 818, 830, 846, 892, 903, 946, 953, 956, 967, 975, 985, 998, 1022, 1023, 1068, 1098, 1129, 1131, 1154, 1176, 1204, 1228, 1242, 1262, 1296, 1314, 1326, 1331, 1347, 1362, 1366, 1380, 1394, 1407, 1454, 1459, 1460, 1465, 1466, 1474, 1486, 1495, 1687, 1692, 1769, 3021, 3044, 3046, 3052, 3056, 3064, 3068, 3103, 3114, 3128, 3143, 3144, 3154, 3164, 3168, 3179, 3237, 3245
Zero-point energy: 721 kJ/mol
Entropy at 298.15 K (vibrations below 60 cm^-1 counted as 60): 577.2 J/(mol K)
Rotational constants (GHz): 0.732, 0.323, 0.285